Calculated isomers (gas phase, 298.15 K)

C9H9FO (±0.02 eV)

isomer,enthalpy above the lowest of these (eV)
CCC(=O)c1cccc(F)c1,0.000
CC(=O)[C@H](F)c1ccccc1,0.136
Cc1cccc(C(=O)CF)c1,0.215
OC/C=C/c1cccc(F)c1,0.757
COc1cccc(/C=C\F)c1,1.079

C10H10BrNO2 (±0.01 eV)

isomer,enthalpy above the lowest of these (eV)
Nc1ccc(CC(=O)/C=C(\O)Br)cc1,0.000
Nc1ccc(CC(=O)/C=C(/O)Br)cc1,0.504

C6H8N2O2S (±0.02 eV)

isomer,enthalpy above the lowest of these (eV)
CC(C)c1nc(C(=O)O)ns1,0.000
Cc1cccnc1S(N)(=O)=O,0.813
CS(=O)(=O)/C=C/c1c[nH]cn1,1.389
COC(=O)c1sccc1NN,1.417
COC(=O)N(N)c1ccsc1,1.482
COCSc1[nH]ncc1C=O,1.997
OCCO/N=C/c1ccsn1,2.835
C[C@H](C[N+](=O)[O-])c1cnsc1,3.383

C13H15N7O2 (±0.014 eV)

isomer,enthalpy above the lowest of these (eV)
O=C(OC1CCCCC1)n1ncc(/N=N/c2cncnc2)n1,0.000
O=C(OC1CCCCC1)n1ncc(/N=N\c2cncnc2)n1,0.497